Reaction thermochemistry (computed, gas phase, 298.15 K, ±0.8 kcal/mol):

reaction: type, ΔH (kcal/mol), Gibbs energy of reaction (kcal/mol)
Nc1ccnc(-c2ccccc2)n1 + chlorine (ClCl) → Nc1ccnc(-c2ccc(Cl)cc2)n1 + hydrogen chloride (Cl): chlorination of the aromatic ring, -29.9, -29.5
NC(C(=O)NCC(F)(F)F)C(F)(F)F + chlorine (ClCl) → NC(C(=O)NC(Cl)C(F)(F)F)C(F)(F)F + hydrogen chloride (Cl): chlorination of a saturated carbon, -25.7, -24.9